## Tautomeric equilibria (computed, isolated molecules, 298.15 K, ±0.7 kcal/mol)

tautomer A	tautomer B	ΔH (A to B) (kcal/mol)	ΔG (A to B) (kcal/mol)	B at equilibrium (%)
CC(=O)NCOC(=O)c1cccc(C#N)c1	CC(O)=NCOC(=O)c1cccc(C#N)c1	14.2	14.8	<1
CC(=O)NCOC(=O)c1cccc(C#N)c1	C=C(O)NCOC(=O)c1cccc(C#N)c1	23.5	24.3	<1